# Computed molecules in contact (isolated molecules, best geometry found, against the relaxed molecules far apart, ±0.4 kJ/mol)

pair                                         energy gained on contact (kJ/mol)
CCCO[SiH3] with hydrogen sulfide (S)         14
formaldehyde (C=O) with acetamide (CC(N)=O)  28
F[C@@H]1C=CCC1 with ethanol (CCO)            25